## Electron affinities of radicals (calculated, isolated molecules, 298.15 K, ±2 kJ/mol)

radical: anion; electron affinity (kJ/mol)
- N[CH]C(=O)NCc1ccc(F)cc1: N[CH-]C(=O)NCc1ccc(F)cc1; 126
- NCC(=O)[N]Cc1ccc(F)cc1: NCC(=O)[N-]Cc1ccc(F)cc1; 302
- N[CH]C(=O)NCc1ccc([N+](=O)[O-])cc1: N[CH-]C(=O)NCc1ccc([N+](=O)[O-])cc1; 149
- NCC(=O)[N]Cc1ccc([N+](=O)[O-])cc1: NCC(=O)[N-]Cc1ccc([N+](=O)[O-])cc1; 331
- NC[CH]C(=O)NCC(F)(F)F: NC[CH-]C(=O)NCC(F)(F)F; 188
- NCCC(=O)[N]CC(F)(F)F: NCCC(=O)[N-]CC(F)(F)F; 325
- [NH]CCC(=O)NCC(N)=O: [NH-]CCC(=O)NCC(N)=O; 221
- NC[CH]C(=O)NCC(N)=O: NC[CH-]C(=O)NCC(N)=O; 194
- NCCC(=O)[N]CC(N)=O: NCCC(=O)[N-]CC(N)=O; 325
- NCCC(=O)N[CH]C(N)=O: NCCC(=O)N[CH-]C(N)=O; 153
- [NH]C(=O)CNC(=O)CCN: [NH-]C(=O)CNC(=O)CCN; 327
- NC[CH]C(=O)NCC1CC1: NC[CH-]C(=O)NCC1CC1; 156
- NCCC(=O)[N]CC1CC1: NCCC(=O)[N-]CC1CC1; 272